Heats of reaction, calculated (isolated molecules, 298.15 K, ±2 kJ/mol)

reaction: type | heat of reaction (kJ/mol)
CC(=O)CC(C)Cl + [H][H] ⇌ CC(O)CC(C)Cl: hydrogenation of the C=O bond | -61
CC(=O)CC(C)Cl + NO ⇌ CC(CC(C)Cl)=NO + O: oxime formation | -46
CC(=O)CC(C)Cl + C ⇌ CC + CC(Cl)CC=O: exchange of groups with methane | 43
CC(=O)CC(C)Cl ⇌ C=CCC(C)=O + Cl: loss of hydrogen chloride | 77
CC(=O)CC(C)Cl + C ⇌ CC(C)=O + CC(C)Cl: exchange of groups with methane | 9
CC(=O)CC(C)Cl + O ⇌ CC(=O)CC(C)O + Cl: exchange of chlorine for hydroxyl | 11
CC(=O)CC(C)Cl + CN ⇌ CN=C(C)CC(C)Cl + O: imine formation with methylamine | 1
CC(=O)CC(C)Cl + CO ⇌ COC(C)(O)CC(C)Cl: addition of methanol to the carbonyl group | -40
COC(=O)C(=O)CS + CN ⇌ CN=C(CS)C(=O)OC + O: imine formation with methylamine | -17
COC(=O)C(=O)CS + C#N ⇌ COC(=O)C(O)(C#N)CS: addition of hydrogen cyanide to the carbonyl group | -67
COC(=O)C(=O)CS + NO ⇌ COC(=O)C(CS)=NO + O: oxime formation | -60
COC(=O)C(=O)CS + C ⇌ COC(C)=O + O=CCS: exchange of groups with methane | 3
COC(=O)C(=O)CS + [H][H] ⇌ COC(=O)C(O)CS: hydrogenation of the C=O bond | -99
COC(=O)C(=O)CS + CO ⇌ COC(=O)C(O)(CS)OC: addition of methanol to the carbonyl group | -66
COC(=O)C(=O)CS + ClCl ⇌ COC(=O)C(=O)C(S)Cl + Cl: chlorination of a saturated carbon | -104
COC(=O)C(=O)CS + C ⇌ COC(=O)C(C)=O + CS: exchange of groups with methane | 8